Enthalpies of isomers of C8H14F3NO, computed (isolated molecules, 298.15 K, ±0.01 eV)

{"isomer": "CN(C)[C@H]1CC[C@@H](OC(F)(F)F)C1", "enthalpy_above_the_lowest_of_these_ev": 0.025}
{"isomer": "CN(C)[C@H]1CC[C@H](OC(F)(F)F)C1", "enthalpy_above_the_lowest_of_these_ev": 0.000}